**Geometry, calculated (isolated molecules, Å, at the energy minimum)**

**Nc1ccc([C@@H](c2ccccc2)C2CCC2)cc1, C17H19N**

37
Nc1ccc([C@@H](c2ccccc2)C2CCC2)cc1
N -5.0956 -0.9396 0.8278
C -3.7310 -0.7802 0.5637
C -3.2016 -1.1355 -0.6789
C -1.8404 -1.0298 -0.9171
C -0.9569 -0.5767 0.0643
C 0.5133 -0.4372 -0.2697
C 0.8023 0.8368 -1.0389
C 1.5582 0.8040 -2.2088
C 1.8649 1.9763 -2.8950
C 1.4203 3.2008 -2.4133
C 0.6643 3.2451 -1.2450
C 0.3571 2.0730 -0.5663
C 1.4254 -0.5241 0.9446
C 1.4597 -1.8342 1.7634
C 2.9848 -1.6424 1.9163
C 2.9422 -0.6928 0.6986
C -1.4932 -0.2364 1.3039
C -2.8583 -0.3331 1.5536
H -5.4451 -0.3367 1.5540
H -5.6777 -0.8900 0.0083
H -3.8613 -1.5009 -1.4557
H -1.4522 -1.3022 -1.8911
H 0.7770 -1.2754 -0.9239
H 1.9056 -0.1484 -2.5894
H 2.4481 1.9309 -3.8043
H 1.6538 4.1125 -2.9448
H 0.3097 4.1937 -0.8664
H -0.2472 2.1136 0.3310
H 1.2611 0.3315 1.6041
H 1.2278 -2.6875 1.1241
H 0.8522 -1.8940 2.6636
H 3.6165 -2.5249 1.8495
H 3.2255 -1.1018 2.8303
H 3.5648 0.1988 0.7123
H 3.1199 -1.2356 -0.2313
H -0.8460 0.1091 2.0988
H -3.2480 -0.0668 2.5281

Rotational constants (GHz): 0.534, 0.307, 0.223

**C[P@@](COC(=O)c1cc[nH]c1)n1cccn1, C10H12N3O2P**

28
C[P@@](COC(=O)c1cc[nH]c1)n1cccn1
C -1.6449 1.5836 1.8360
P -1.3605 0.1914 0.6942
C 0.4430 -0.1293 1.0106
O 1.2023 -0.1514 -0.2090
C 1.1599 1.0083 -0.8897
O 0.5146 1.9590 -0.5024
C 1.9522 0.9754 -2.1115
C 2.0932 2.0492 -3.0356
C 2.9069 1.6055 -4.0412
N 3.2594 0.3067 -3.7565
C 2.6882 -0.0883 -2.5893
N -2.0016 -1.0946 1.6886
C -2.8830 -2.0469 1.2807
C -3.1035 -2.8870 2.3446
C -2.2957 -2.3627 3.3740
N -1.6305 -1.2842 2.9818
H -1.2834 1.3487 2.8352
H -1.1233 2.4499 1.4346
H -2.7122 1.7931 1.8790
H 0.8540 0.6230 1.6828
H 0.5658 -1.1167 1.4443
H 1.6401 3.0202 -2.9491
H 3.2642 2.0941 -4.9289
H 3.8524 -0.2662 -4.3261
H 2.8355 -1.0719 -2.1830
H -3.2719 -2.0394 0.2776
H -3.7488 -3.7456 2.3773
H -2.1723 -2.7238 4.3812

Rotational constants (GHz): 1.396, 0.205, 0.191

**CC(=O)/C=C/C=C/C=C\[S@@](C)=O, C9H12O2S**

24
CC(=O)/C=C/C=C/C=C\[S@@](C)=O
C -0.7364 -4.4143 -0.0501
C -1.2628 -3.8762 -1.3577
O -1.8270 -4.6019 -2.1568
C -1.0901 -2.4447 -1.6681
C -0.4819 -1.5567 -0.8596
C -0.3285 -0.1591 -1.1853
C 0.2915 0.7171 -0.3676
C 0.4312 2.1114 -0.7307
C 1.0159 3.0953 -0.0255
S 1.8798 2.9514 1.5124
C 0.8433 4.1222 2.4047
O 1.6388 1.6250 2.1238
H -0.9571 -5.4751 0.0040
H 0.3399 -4.2602 0.0224
H -1.2010 -3.9000 0.7907
H -1.4981 -2.1351 -2.6229
H -0.0760 -1.8794 0.0925
H -0.7374 0.1809 -2.1317
H 0.6986 0.3924 0.5794
H 0.0140 2.3929 -1.6927
H 1.0785 4.0979 -0.4333
H 0.8842 5.0936 1.9159
H -0.1716 3.7322 2.4269
H 1.2519 4.1903 3.4097

Rotational constants (GHz): 2.411, 0.228, 0.213

**CC(=O)/C=C/C=C\C=C\[S@@](C)=O, C9H12O2S**

24
CC(=O)/C=C/C=C\C=C\[S@@](C)=O
C 0.7907 0.9215 -3.6357
C 0.6723 -0.5612 -3.8856
O 0.9003 -1.0385 -4.9823
C 0.2731 -1.4497 -2.7756
C -0.0076 -1.0300 -1.5282
C -0.3949 -1.9378 -0.4710
C -0.6985 -1.5848 0.7977
C -0.6900 -0.2325 1.3138
C -0.9780 0.0692 2.5860
S -1.0087 1.7708 3.0781
C 0.3153 1.6445 4.2902
O -0.4794 2.5623 1.9446
H 1.5446 1.1216 -2.8743
H -0.1546 1.3289 -3.2780
H 1.0711 1.4104 -4.5626
H 0.2151 -2.5003 -3.0341
H 0.0576 0.0257 -1.2990
H -0.4393 -2.9874 -0.7352
H -0.9716 -2.3678 1.4947
H -0.4389 0.5976 0.6638
H -1.2699 -0.6596 3.3330
H 0.4519 2.6386 4.7082
H 0.0231 0.9455 5.0722
H 1.2163 1.3131 3.7792

Rotational constants (GHz): 1.709, 0.263, 0.235

**CN[C@@]1(C#N)CCCC[C@H]2CCO[C@@]2(CN)C1, C13H23N3O**

40
CN[C@@]1(C#N)CCCC[C@H]2CCO[C@@]2(CN)C1
C -2.4721 2.0187 1.4111
N -1.0857 2.1303 0.9678
C -0.7886 1.5171 -0.3271
C -1.6645 2.1670 -1.3307
N -2.3378 2.6467 -2.1395
C 0.6588 1.8752 -0.6880
C 1.1141 1.4086 -2.0755
C 2.0197 0.1818 -2.1047
C 1.4146 -1.1715 -1.7299
C 1.0914 -1.4975 -0.2648
C 2.1880 -1.1276 0.7437
C 1.4101 -0.9380 2.0312
O 0.1925 -0.3264 1.6202
C -0.2232 -0.9603 0.3919
C -1.0866 -2.1719 0.7737
N -2.2232 -1.7646 1.5852
C -1.0870 0.0041 -0.4276
H -2.5586 2.5170 2.3742
H -3.1210 2.5406 0.7091
H -2.8303 0.9900 1.5187
H -0.4903 1.6601 1.6367
H 0.7306 2.9586 -0.6083
H 1.2979 1.4628 0.0936
H 1.6627 2.2255 -2.5454
H 0.2452 1.2388 -2.7169
H 2.9024 0.3754 -1.4905
H 2.3942 0.0771 -3.1254
H 0.5264 -1.3513 -2.3418
H 2.1363 -1.9293 -2.0459
H 0.9953 -2.5867 -0.2431
H 2.9558 -1.8958 0.8221
H 2.6725 -0.1920 0.4725
H 1.8847 -0.2705 2.7467
H 1.2124 -1.8956 2.5236
H -1.4520 -2.6332 -0.1472
H -0.4407 -2.9077 1.2677
H -1.8878 -1.3773 2.4575
H -2.8059 -2.5590 1.8078
H -1.0270 -0.2955 -1.4744
H -2.1236 -0.1435 -0.1286

Rotational constants (GHz): 0.587, 0.485, 0.347